Calculated bond dissociation enthalpies (gas phase, 298.15 K, ±0.5 kcal/mol)

**C=C(Cl)C=CC1CO1**

| bond | radicals formed | bond dissociation enthalpy (kcal/mol) |
| --- | --- | --- |
| C-C | C=[C]Cl + [CH]=CC1CO1 | 115.9 |
| C-H | [CH]=C(Cl)C=CC1CO1 + [H] | 112.8 |
| C-H | C=C(Cl)C=[C]C1CO1 + [H] | 111.0 |
| C-C | [CH]=CC(=C)Cl + [CH]1CO1 | 109.7 |
| C-H | C=C(Cl)[C]=CC1CO1 + [H] | 105.5 |
| C-H | C=C(Cl)C=CC1[CH]O1 + [H] | 103.9 |
| C-H | C=C(Cl)C=C[C]1CO1 + [H] | 87.7 |
| C-Cl | C=[C]C=CC1CO1 + [Cl] | 85.5 |

**C=C(Cl)C=Cc1ccc(Cl)cc1**

| bond | radicals formed | bond dissociation enthalpy (kcal/mol) |
| --- | --- | --- |
| C-C | [CH]=CC(=C)Cl + Clc1cc[c]cc1 | 119.4 |
| C-C | C=[C]Cl + [CH]=Cc1ccc(Cl)cc1 | 115.3 |
| C-H | C=C(Cl)C=Cc1c[c]c(Cl)cc1 + [H] | 114.4 |
| C-H | [CH]=C(Cl)C=Cc1ccc(Cl)cc1 + [H] | 112.8 |
| C-H | C=C(Cl)C=Cc1[c]cc(Cl)cc1 + [H] | 112.1 |
| C-H | C=C(Cl)C=[C]c1ccc(Cl)cc1 + [H] | 105.2 |
| C-H | C=C(Cl)[C]=Cc1ccc(Cl)cc1 + [H] | 104.9 |
| C-Cl | C=C(Cl)C=Cc1cc[c]cc1 + [Cl] | 97.2 |
| C-Cl | C=[C]C=Cc1ccc(Cl)cc1 + [Cl] | 81.5 |

**C=C(O)C=CCC#N**

| bond | radicals formed | bond dissociation enthalpy (kcal/mol) |
| --- | --- | --- |
| C-C | C=[C]O + [CH]=CCC#N | 117.5 |
| C-H | [CH]=C(O)C=CCC#N + [H] | 114.2 |
| C-H | C=C(O)C=[C]CC#N + [H] | 112.2 |
| C-H | C=C(O)[C]=CCC#N + [H] | 108.8 |
| C-O | C=[C]C=CCC#N + [OH] | 102.5 |
| C-C | [CH2]C=CC(=C)O + [C]#N | 101.5 |
| C-C | [CH]=CC(=C)O + [CH2]C#N | 94.8 |
| O-H | C=C([O])C=CCC#N + [H] | 86.3 |
| C-H | C=C(O)C=C[CH]C#N + [H] | 77.5 |